Bond dissociation enthalpies, computed (gas phase, 298.15 K, machine-learned potential, ±0.5 kcal/mol)

CP(C)C1(C)OCCO1:

| bond | radicals formed | bond dissociation enthalpy (kcal/mol) |
| --- | --- | --- |
| C-H | [CH2]C1(P(C)C)OCCO1 + [H] | 101.9 |
| C-H | [CH2]P(C)C1(C)OCCO1 + [H] | 96.9 |
| C-H | CP(C)C1(C)O[CH]CO1 + [H] | 95.0 |
| C-C | CP(C)[C]1OCCO1 + [CH3] | 82.3 |
| C-P | [CH3] + C[P]C1(C)OCCO1 | 74.6 |
| C-P | C[P]C + C[C]1OCCO1 | 64.5 |

CS(=O)C1(C)OCCO1:

| bond | radicals formed | bond dissociation enthalpy (kcal/mol) |
| --- | --- | --- |
| C-H | [CH2]C1(S(C)=O)OCCO1 + [H] | 102.4 |
| C-H | [CH2]S(=O)C1(C)OCCO1 + [H] | 100.5 |
| C-H | CS(=O)C1(C)O[CH]CO1 + [H] | 96.6 |
| C-C | CS(=O)[C]1OCCO1 + [CH3] | 88.1 |
| C-S | [CH3] + CC1([S]=O)OCCO1 | 55.7 |
| C-S | C[S]=O + C[C]1OCCO1 | 49.4 |

CSC1(C)OCCO1:

| bond | radicals formed | bond dissociation enthalpy (kcal/mol) |
| --- | --- | --- |
| C-H | [CH2]C1(SC)OCCO1 + [H] | 103.1 |
| C-H | CSC1(C)O[CH]CO1 + [H] | 96.1 |
| C-H | [CH2]SC1(C)OCCO1 + [H] | 93.8 |
| C-C | CS[C]1OCCO1 + [CH3] | 87.1 |
| C-S | [CH3] + CC1([S])OCCO1 | 75.2 |
| C-S | C[S] + C[C]1OCCO1 | 69.5 |

C#CC(=C)C1CO1:

| bond | radicals formed | bond dissociation enthalpy (kcal/mol) |
| --- | --- | --- |
| C-C | [C]#C + C=[C]C1CO1 | 136.1 |
| C-H | [C]#CC(=C)C1CO1 + [H] | 131.0 |
| C-H | [CH]=C(C#C)C1CO1 + [H] | 114.2 |
| C-H | C#CC(=C)C1[CH]O1 + [H] | 104.4 |
| C-C | C#C[C]=C + [CH]1CO1 | 97.8 |
| C-H | C#CC(=C)[C]1CO1 + [H] | 95.0 |

C=C(B(O)O)C1CO1:

| bond | radicals formed | bond dissociation enthalpy (kcal/mol) |
| --- | --- | --- |
| B-O | C=C([B]O)C1CO1 + [OH] | 153.1 |
| O-H | C=C(B([O])O)C1CO1 + [H] | 119.1 |
| C-B | C=[C]C1CO1 + O[B]O | 117.6 |
| C-H | [CH]=C(B(O)O)C1CO1 + [H] | 110.0 |
| C-H | C=C(B(O)O)C1[CH]O1 + [H] | 105.0 |
| C-C | C=[C]B(O)O + [CH]1CO1 | 103.8 |
| C-H | C=C(B(O)O)[C]1CO1 + [H] | 94.7 |

C=C(C#CC)C1CO1:

| bond | radicals formed | bond dissociation enthalpy (kcal/mol) |
| --- | --- | --- |
| C-C | C=[C]C1CO1 + [C]#CC | 136.0 |
| C-C | [C]#CC(=C)C1CO1 + [CH3] | 123.7 |
| C-H | [CH]=C(C#CC)C1CO1 + [H] | 114.0 |
| C-H | C=C(C#CC)C1[CH]O1 + [H] | 104.2 |
| C-C | C=[C]C#CC + [CH]1CO1 | 97.4 |
| C-H | C=C(C#CC)[C]1CO1 + [H] | 95.3 |
| C-H | [CH2]C#CC(=C)C1CO1 + [H] | 88.0 |

C=C(C#N)C1CO1:

| bond | radicals formed | bond dissociation enthalpy (kcal/mol) |
| --- | --- | --- |
| C-C | C=[C]C1CO1 + [C]#N | 129.4 |
| C-H | [CH]=C(C#N)C1CO1 + [H] | 114.6 |
| C-H | C=C(C#N)C1[CH]O1 + [H] | 104.9 |
| C-C | C=[C]C#N + [CH]1CO1 | 102.5 |
| C-H | C=C(C#N)[C]1CO1 + [H] | 94.2 |

C=C(C(=O)OC)C1CO1:

| bond | radicals formed | bond dissociation enthalpy (kcal/mol) |
| --- | --- | --- |
| C-H | [CH]=C(C(=O)OC)C1CO1 + [H] | 113.7 |
| C-C | C=[C]C(=O)OC + [CH]1CO1 | 108.8 |
| C-H | C=C(C(=O)OC)C1[CH]O1 + [H] | 104.4 |
| C-C | C=[C]C1CO1 + CO[C]=O | 103.6 |
| C-O | C=C([C]=O)C1CO1 + C[O] | 99.8 |
| C-H | [CH2]OC(=O)C(=C)C1CO1 + [H] | 99.2 |
| C-H | C=C([C]1CO1)C(=O)OC + [H] | 93.5 |
| C-O | C=C(C([O])=O)C1CO1 + [CH3] | 88.2 |